Calculated positions (Å), relaxed molecules. Atoms in the order of the SMILES, hydrogens last

atom	x (Å)	y (Å)	z (Å)
C1	-2.509	2.930	1.102
C2	-1.554	1.990	1.078
C3	-1.239	1.194	-0.090
C4	-0.281	0.246	-0.108
C5	0.005	-0.535	-1.292
C6	0.934	-1.509	-1.413
B7	1.921	-2.040	-0.340
O8	2.719	-3.084	-0.727
O9	1.977	-1.486	0.913
H10	-2.715	3.502	1.993
H11	-3.102	3.143	0.222
H12	-0.972	1.794	1.971
H13	-1.817	1.385	-0.989
H14	0.298	0.052	0.785
H15	-0.610	-0.297	-2.156
H16	0.997	-1.990	-2.384
H17	3.330	-3.404	-0.063
H18	2.616	-1.891	1.501

Bonds of each atom but hydrogen, with their lengths:
C1: C2 1.340, H10 1.079, H11 1.082
C2: C1 1.340, C3 1.448, H12 1.084
C3: C2 1.448, C4 1.348, H13 1.086
C4: C3 1.348, C5 1.447, H14 1.082
C5: C4 1.447, C6 1.351, H15 1.087
C6: C5 1.351, B7 1.552, H16 1.085
B7: C6 1.552, O8 1.370, O9 1.371
O8: B7 1.370, H17 0.957
O9: B7 1.371, H18 0.958

Double bonds: C1=C2, C3=C4, C5=C6

SMILES: C=C/C=C/C=C\B(O)O


atom	x (Å)	y (Å)	z (Å)
O1	-3.354	-0.714	-0.463
B2	-2.361	0.205	-0.565
O3	-2.645	1.502	-0.838
C4	-0.871	-0.277	-0.352
O5	-0.007	0.846	-0.587
C6	1.324	0.575	-0.413
O7	1.607	0.435	0.996
C8	2.349	-0.621	1.343
F9	3.537	-0.636	0.725
F10	1.757	-1.786	1.049
F11	2.555	-0.580	2.645
H12	-4.221	-0.324	-0.593
H13	-1.842	2.026	-0.879
H14	-0.610	-1.091	-1.036
H15	-0.728	-0.651	0.664
H16	1.885	1.431	-0.771
H17	1.625	-0.342	-0.925

Bonds of each atom but hydrogen, with their lengths:
O1: B2 1.357, H12 0.960
B2: O1 1.357, O3 1.356, C4 1.580
O3: B2 1.356, H13 0.960
C4: B2 1.580, O5 1.436, H14 1.095, H15 1.092
O5: C4 1.436, C6 1.369
C6: O5 1.369, O7 1.444, H16 1.084, H17 1.093
O7: C6 1.444, C8 1.336
C8: O7 1.336, F9 1.339, F10 1.339, F11 1.319
F9: C8 1.339
F10: C8 1.339
F11: C8 1.319

SMILES: OB(O)COCOC(F)(F)F